# Reaction energies, computed (gas phase, 298.15 K, ±0.6 kcal/mol)

reaction	type	heat of reaction (kcal/mol)	Gibbs energy of reaction (kcal/mol)	log10 K
CCCC(C)CN(C)C + ClCl → CCCC(CCl)CN(C)C + Cl	chlorination of a saturated carbon	-29.5	-28.4	20.8
CCCC(C)CN(C)C + C → CCCC + CCCN(C)C	exchange of groups with methane	4.0	2.1	-1.6